## Enthalpies of isomers (computed, gas phase, 298.15 K)

### C15H18ClN3O5 (±0.3 kcal/mol)

isomer,ΔH relative to the lowest isomer listed (kcal/mol)
CC(=O)C(C)(C)OC(=O)/C(=N\O)c1ccc(N(C)/C=N/O)c(Cl)c1,0.0
CC(=O)C(C)(C)OC(=O)/C(=N/O)c1ccc(N(C)/C=N/O)c(Cl)c1,1.9
CC(=O)C(C)(C)OC(=O)/C(=N\O)c1ccc(N(C)/C=N\O)c(Cl)c1,3.6
CC(=O)C(C)(C)OC(=O)/C(=N/O)c1ccc(N(C)/C=N\O)c(Cl)c1,5.3

### C7H8N6O3 (±0.7 kcal/mol)

isomer,ΔH relative to the lowest isomer listed (kcal/mol)
CNc1c(NCC(=O)O)nnc2nnoc12,20.5
COc1n[nH]c(NC(=O)Nc2cnoc2)n1,0.8
Cc1nncnc1C(=O)N/C=N\OC(N)=O,0.0
COC(=O)n1cnc(CCc2nnon2)n1,26.7

### C5H10BrN3O2 (±0.5 kcal/mol)

isomer,ΔH relative to the lowest isomer listed (kcal/mol)
CC(=O)NCNC(=O)[C@H](N)Br,5.0
CC(=O)NCNC(=O)NCBr,0.0
CC(=O)N[C@H](N)C(=O)NCBr,4.3

### C8H15NO3S (±0.2 kcal/mol)

isomer,ΔH relative to the lowest isomer listed (kcal/mol)
CS(=O)(=O)[C@H]1C[C@@H](CN)CCC1=O,2.5
CS(=O)(=O)[C@H]1C[C@H](CN)CCC1=O,0.0

### C6H9FO2S (±0.5 kcal/mol)

isomer,ΔH relative to the lowest isomer listed (kcal/mol)
CS(=O)(=O)/C=C(/F)C1CC1,39.8
CS(=O)(=O)C1=C[C@H](CF)C1,44.3
C=C(F)CO/C=C/[S@](C)=O,55.3
CS(=O)(=O)[C@H]1CCC=C1F,16.8
CS(=O)(=O)CC=C=CCF,46.0
CC(=O)CCSC(=O)CF,0.0
C[S@](=O)/C=C/C(=O)CCF,34.1
C#CC[C@H](F)CS(C)(=O)=O,44.1
CSCC(=O)C(=O)CCF,10.6
CSCC(=O)/C=C(\O)CF,6.1
C=C[C@H](S)OC(=O)CCF,10.7

### C8H11NS (±0.5 kcal/mol)

isomer,ΔH relative to the lowest isomer listed (kcal/mol)
C#C[C@H]1N[C@@H]2CC[C@@H]2CS1,61.7
CNc1ccccc1SC,0.0
c1cc2c(s1)CCNCC2,4.6
CSC1(/C=C\C#N)CCC1,32.2
CC[C@H]1CCc2cnsc21,2.0

### C12H13N5 (±0.3 kcal/mol)

isomer,ΔH relative to the lowest isomer listed (kcal/mol)
C(=C/[C@H]1CNc2[nH]cnc2C1)/c1ncccn1,2.1
C(=C\[C@H]1CNc2[nH]cnc2C1)/c1ncccn1,0.0

### C9H8BrNO2 (±0.2 kcal/mol)

isomer,ΔH relative to the lowest isomer listed (kcal/mol)
O=C(/C=C(/O)c1ccncc1)CBr,12.7
O=C(/C=C(\O)c1ccncc1)CBr,0.0